Calculated reaction enthalpies from bond strengths (gas phase, 298.15 K, bond dissociation enthalpies in kJ/mol, machine-learned potential, ±2 kJ/mol)

CC(CC1CC1)N(C)C + Cl -> ClCC1CC1 + CCN(C)C: ΔH 26.6 kJ/mol
  broken: C-C in CC(CC1CC1)N(C)C 324.2, Cl-H in Cl 431.1
  formed: C-Cl in ClCC1CC1 344.1, C-H in CCN(C)C 384.6